Bond lengths and angles (computed, gas phase, atoms numbered as in the SMILES, hydrogens last)

N#CCNC(=O)CF:

bond	length (Å)
N1#C2	1.156
C2-C3	1.470
C3-N4	1.441
N4-C5	1.355
C5=O6	1.215
C5-C7	1.512
C7-F8	1.385

angle	value (degrees)
N1-C2-C3	178.5
C2-C3-N4	112.2
C3-N4-C5	120.5
N4-C5-O6	124.6
N4-C5-C7	115.3
O6-C5-C7	120.1
C5-C7-F8	111.8

COC(=O)[C@@H](C[C@H]1CS[C@@H](C(F)(F)F)C1)c1cnccc1F:

bond	length (Å)
C1-O2	1.435
O2-C3	1.338
C3=O4	1.205
C3-C5	1.516
C5-C6	1.530
C6-C7	1.523
C7-C8	1.523
C8-S9	1.815
S9-C10	1.824
C10-C11	1.511
C11-F12	1.334
C11-F13	1.343
C11-F14	1.336
C10-C15	1.530
C5-C16	1.512
C16:C17	1.397
C17:N18	1.333
N18:C19	1.335
C19:C20	1.388
C20:C21	1.381
C21-F22	1.339
C15-C7	1.526
C21:C16	1.385

angle	value (degrees)
C1-O2-C3	114.6
O2-C3-O4	123.9
O2-C3-C5	111.3
O4-C3-C5	124.8
C3-C5-C6	110.9
C3-C5-C16	108.6
C6-C5-C16	111.0
C5-C6-C7	113.8
C6-C7-C8	111.4
C6-C7-C15	113.8
C8-C7-C15	104.9
C7-C8-S9	106.0
C8-S9-C10	93.4
S9-C10-C11	111.6